Computed positions (bohr) and forces (hartree/bohr, ±0.00018), one bond to hydrogen stretched or pressed. Atoms in the order of the SMILES, hydrogens last

molecule,bond,relaxed length (bohr),length (bohr),"force on H, away from its neighbour (hartree/bohr)",energy above the relaxed shape (hartree)
C=CC/C=C\C=C/c1ccccc1,C1–H15,2.040,2.451,-0.0819,0.0205

## C=CC/C=C\C=C/c1ccccc1

atom x y z Fx Fy Fz
C1 5.404 -4.533 7.490 0.0705 0.0055 0.0187
C2 4.326 -2.745 6.083 0.0062 0.0015 0.0010
C3 1.622 -2.795 5.225 -0.0006 -0.0010 -0.0001
C4 1.454 -2.998 2.399 0.0001 -0.0002 0.0001
C5 0.666 -1.198 0.791 0.0000 0.0004 0.0003
C6 -0.089 1.348 1.492 0.0001 -0.0004 0.0000
C7 -1.160 3.072 -0.045 -0.0001 0.0005 0.0002
C8 -1.992 2.710 -2.669 -0.0002 -0.0002 -0.0003
C9 -3.160 0.486 -3.495 0.0003 0.0007 0.0000
C10 -3.942 0.231 -5.989 -0.0001 -0.0009 -0.0001
C11 -3.579 2.189 -7.701 0.0003 0.0007 0.0001
C12 -2.454 4.426 -6.895 -0.0003 -0.0004 -0.0002
C13 -1.687 4.686 -4.400 -0.0003 -0.0003 0.0001
H14 4.338 -6.156 8.131 0.0033 -0.0010 0.0018
H15 7.762 -4.397 8.145 -0.0788 -0.0047 -0.0218
H16 5.444 -1.147 5.449 -0.0005 -0.0002 0.0000
H17 0.645 -1.107 5.886 0.0002 0.0000 0.0002
H18 0.679 -4.417 6.084 -0.0003 0.0000 0.0000
H19 2.080 -4.782 1.612 0.0000 0.0000 0.0000
H20 0.656 -1.642 -1.206 0.0000 -0.0001 -0.0002
H21 0.349 1.959 3.394 0.0001 0.0001 0.0001
H22 -1.420 4.964 0.700 0.0000 -0.0003 -0.0001
H23 -3.503 -1.023 -2.162 -0.0001 -0.0002 0.0001
H24 -4.852 -1.498 -6.590 0.0001 0.0004 0.0001
H25 -4.187 1.985 -9.640 -0.0001 0.0000 -0.0001
H26 -2.185 5.968 -8.208 0.0000 -0.0001 0.0001
H27 -0.827 6.433 -3.775 0.0002 0.0002 0.0000